## Calculated electron affinities of radicals (gas phase, 298.15 K, machine-learned potential, ±0.5 kcal/mol)

{"radical": "[NH]CC1CC(C(F)(F)F)OC1=O", "anion": "[NH-]CC1CC(C(F)(F)F)OC1=O", "electron_affinity_kcal_per_mol": 37.3}
{"radical": "[NH]CC1CC(C(=O)O)OC1=O", "anion": "[NH-]CC1CC(C(=O)O)OC1=O", "electron_affinity_kcal_per_mol": 39.1}
{"radical": "NCC1C[C](C(=O)O)OC1=O", "anion": "NCC1C[C-](C(=O)O)OC1=O", "electron_affinity_kcal_per_mol": 42.7}
{"radical": "NC[C]1CC(C(F)(F)F)OC1=O", "anion": "NC[C-]1CC(C(F)(F)F)OC1=O", "electron_affinity_kcal_per_mol": 50.2}
{"radical": "NC[C]1CC(C(=O)O)OC1=O", "anion": "NC[C-]1CC(C(=O)O)OC1=O", "electron_affinity_kcal_per_mol": 55.8}
{"radical": "NCC1CC(C([O])=O)OC1=O", "anion": "NCC1CC(C(=O)[O-])OC1=O", "electron_affinity_kcal_per_mol": 95.2}